Bond strengths, calculated (gas phase, 298.15 K, ±0.4 kcal/mol):

**CP(C)NC(=O)O**

| bond | radicals formed | bond dissociation enthalpy (kcal/mol) |
| --- | --- | --- |
| C-P | [CH3] (methyl radical) + C[P]NC(=O)O | 75.3 |
| N-P | C[P]C + [NH]C(=O)O | 91.3 |
| C-N | CP(C)[NH] + O=[C]O | 91.8 |
| N-H | CP(C)[N]C(=O)O + [H] (hydrogen atom) | 94.9 |
| C-H | [CH2]P(C)NC(=O)O + [H] (hydrogen atom) | 99.3 |
| C-O | CP(C)N[C]=O + [OH] (hydroxyl radical) | 108.1 |
| O-H | CP(C)NC([O])=O + [H] (hydrogen atom) | 109.9 |

**OCCc1cn[nH]n1**

| bond | radicals formed | bond dissociation enthalpy (kcal/mol) |
| --- | --- | --- |
| C-C | [CH2]O + [CH2]c1cn[nH]n1 | 78.9 |
| C-H | OC[CH]c1cn[nH]n1 + [H] (hydrogen atom) | 91.6 |
| C-H | O[CH]Cc1cn[nH]n1 + [H] (hydrogen atom) | 94.8 |
| C-O | [OH] (hydroxyl radical) + [CH2]Cc1cn[nH]n1 | 96.3 |
| O-H | [O]CCc1cn[nH]n1 + [H] (hydrogen atom) | 106.6 |
| N-H | OCCC1=N[N]N=C1 + [H] (hydrogen atom) | 107.8 |
| C-C | [CH2]CO + [c]1cn[nH]n1 | 113.1 |
| C-H | OCCc1[c]n[nH]n1 + [H] (hydrogen atom) | 120.0 |

**C=C(C)[SiH2]CCl**

| bond | radicals formed | bond dissociation enthalpy (kcal/mol) |
| --- | --- | --- |
| C-Cl | [CH2][SiH2]C(=C)C + [Cl] (chlorine atom) | 80.6 |
| C-Si | C=C(C)[SiH2] + [CH2]Cl | 83.3 |
| C-H | [CH2]C(=C)[SiH2]CCl + [H] (hydrogen atom) | 88.6 |
| Si-H | C=C(C)[SiH]CCl + [H] (hydrogen atom) | 92.5 |
| C-C | C=[C][SiH2]CCl + [CH3] (methyl radical) | 92.9 |
| C-H | C=C(C)[SiH2][CH]Cl + [H] (hydrogen atom) | 94.1 |
| C-Si | C=[C]C + [SiH2]CCl | 95.0 |
| C-H | [CH]=C(C)[SiH2]CCl + [H] (hydrogen atom) | 108.4 |

**NC=CC=CCCO**

| bond | radicals formed | bond dissociation enthalpy (kcal/mol) |
| --- | --- | --- |
| C-C | [CH2]C=CC=CN + [CH2]O | 66.6 |
| C-H | NC=CC=C[CH]CO + [H] (hydrogen atom) | 81.6 |
| N-H | [NH]C=CC=CCCO + [H] (hydrogen atom) | 81.6 |
| C-H | NC=CC=CC[CH]O + [H] (hydrogen atom) | 94.8 |
| C-O | [CH2]CC=CC=CN + [OH] (hydroxyl radical) | 95.9 |
| C-H | NC=C[C]=CCCO + [H] (hydrogen atom) | 99.2 |
| C-C | [CH]=CC=CN + [CH2]CO | 103.1 |
| C-N | [NH2] (amino radical) + [CH]=CC=CCCO | 103.5 |
| C-H | NC=[C]C=CCCO + [H] (hydrogen atom) | 105.7 |
| O-H | NC=CC=CCC[O] + [H] (hydrogen atom) | 106.3 |
| C-H | N[C]=CC=CCCO + [H] (hydrogen atom) | 107.5 |
| C-H | NC=CC=[C]CCO + [H] (hydrogen atom) | 109.1 |
| C-C | [CH]=CN + [CH]=CCCO | 118.7 |

**C#CCC(C)(C)CO**

| bond | radicals formed | bond dissociation enthalpy (kcal/mol) |
| --- | --- | --- |
| C-C | C#C[CH2] + C[C](C)CO | 77.9 |
| C-C | C#CC[C](C)C + [CH2]O | 86.1 |
| C-H | C#C[CH]C(C)(C)CO + [H] (hydrogen atom) | 89.3 |
| C-C | C#CC[C](C)CO + [CH3] (methyl radical) | 89.8 |
| C-O | C#CCC([CH2])(C)C + [OH] (hydroxyl radical) | 95.8 |
| C-H | C#CCC(C)(C)[CH]O + [H] (hydrogen atom) | 96.1 |
| C-H | C#CCC([CH2])(C)CO + [H] (hydrogen atom) | 102.6 |
| O-H | C#CCC(C)(C)C[O] + [H] (hydrogen atom) | 104.8 |
| C-C | [C]#C + [CH2]C(C)(C)CO | 126.6 |
| C-H | [C]#CCC(C)(C)CO + [H] (hydrogen atom) | 133.0 |

**[C-]#[N+]CS(C)=O**

| bond | radicals formed | bond dissociation enthalpy (kcal/mol) |
| --- | --- | --- |
| C-S | [C-]#[N+][CH2] + C[S]=O | 44.7 |
| C-S | [C-]#[N+]C[S]=O + [CH3] (methyl radical) | 56.1 |
| C-H | [C-]#[N+][CH]S(C)=O + [H] (hydrogen atom) | 94.4 |
| C-H | [C-]#[N+]CS([CH2])=O + [H] (hydrogen atom) | 102.1 |